## Geometry (calculated, gas phase, Å, at the energy minimum)

27
C8H17NS
H -0.5793 -0.0006 2.6542
H 1.0551 -0.6319 2.8868
H -0.7940 -2.4209 -0.9901
C 0.8420 0.6418 1.1417
C 0.0114 1.8506 0.7216
H -2.8961 -0.6780 -0.5862
C 2.3272 0.9780 1.0594
S -2.2459 -1.5822 -2.7280
C 0.4819 0.2407 2.5686
H 2.9344 0.1301 1.3823
H 0.2219 2.7020 1.3700
C -0.6549 -2.0594 -2.0056
C -2.7117 -0.2753 -1.5802
N 0.8325 -0.2329 -1.1650
H 2.5606 1.8249 1.7059
C 0.3178 -0.9199 -2.1017
H -1.0567 1.6315 0.7907
H 0.5769 -0.6330 -3.1197
H -0.5310 -0.8114 0.3601
H 0.2382 2.1355 -0.3053
H 1.1242 -1.4009 0.5354
H -1.9441 0.4951 -1.5351
C 0.5219 -0.5409 0.2243
H 2.6077 1.2299 0.0385
H 0.6975 1.0544 3.2617
H -3.6312 0.1613 -1.9619
H -0.3062 -2.8881 -2.6223
SMILES: CSC/C=N\CC(C)(C)C

19
C5H10N2OS
C 0.6306 2.0238 1.3535
H 0.9636 -0.5856 -1.7281
H -0.2731 -0.8019 -2.9731
C 0.2022 -2.6098 0.2200
H 0.0358 -3.6128 0.6048
S -0.2931 -2.6335 -1.5109
N -0.8280 0.7979 -0.2257
H 1.2573 -2.3629 0.3189
H -2.0997 -0.2595 -1.3702
O 1.7137 2.3470 1.8044
H 1.1252 0.2150 0.3909
H -0.4038 -1.9086 0.7910
H -1.4003 2.1240 1.4028
H -0.5623 3.0529 2.6349
C -1.0563 -0.0573 -1.1380
C -0.0676 -0.8814 -1.9056
C 0.5450 1.1063 0.1445
N -0.5549 2.4270 1.8522
H 1.0658 1.6192 -0.6663
SMILES: CSC/C=N\CC(N)=O